**Conformers of [SiH3][C@@H]1CCC=C[C@@H]1c1cccs1 (computed, gas phase, atoms numbered as in the SMILES, hydrogens last, ±0.004 eV)**

| conformer | shape | energy above the lowest (eV) |
| --- | --- | --- |
| 1 | C6-C7-C8-C9 134° | 0.000 |
| 2 | C6-C7-C8-C9 -42° | 0.021 |
| 3 | C6-C7-C8-C9 -26° | 0.031 |